Calculated positions (Å), a molecule relaxed and distorted. Atoms in the order of the SMILES, hydrogens last

## C=C(CO)CO/C=C/c1ccc(C(F)(F)F)cc1

Relaxed:
31
positions
C -1.399 3.532 1.021
C -0.186 3.402 0.489
C 1.075 3.502 1.302
O 2.046 4.344 0.701
C 0.004 3.182 -0.987
O 1.120 2.336 -1.276
C 0.963 1.009 -1.068
C -0.102 0.382 -0.551
C -0.168 -1.075 -0.398
C -0.995 -1.618 0.592
C -1.082 -2.988 0.781
C -0.338 -3.845 -0.024
C -0.480 -5.324 0.160
F 0.498 -6.006 -0.445
F -0.465 -5.667 1.454
F -1.641 -5.777 -0.341
C 0.478 -3.327 -1.023
C 0.556 -1.954 -1.209
H -2.295 3.410 0.425
H -1.528 3.772 2.068
H 0.848 3.927 2.278
H 1.484 2.499 1.459
H 2.418 3.862 -0.041
H 0.258 4.126 -1.465
H -0.898 2.782 -1.450
H 1.850 0.474 -1.377
H -0.943 0.947 -0.176
H -1.568 -0.952 1.224
H -1.721 -3.392 1.554
H 1.042 -3.993 -1.659
H 1.166 -1.568 -2.015

2.429 eV higher:
31
positions
C -1.432 3.440 1.045
C -0.226 3.415 0.490
C 1.110 3.522 1.263
O 2.062 4.277 0.691
C 0.097 3.228 -0.948
O 1.102 2.411 -1.290
C 0.977 1.022 -1.073
C 0.004 0.393 -0.541
C -0.174 -0.989 -0.433
C -1.047 -1.611 0.576
C -1.048 -2.966 0.748
C -0.341 -3.904 -0.054
C -0.450 -5.297 0.126
F 0.506 -5.983 -0.489
F -0.470 -5.668 1.494
F -1.636 -5.775 -0.286
C 0.496 -3.346 -1.038
C 0.571 -1.947 -1.193
H -2.271 3.376 0.389
H -1.496 3.748 2.027
H 0.796 3.862 2.202
H 1.464 2.447 1.368
H 2.448 3.863 -0.058
H 0.250 4.063 -1.485
H -0.929 2.725 -1.463
H 1.872 0.437 -1.375
H -0.970 0.904 -0.150
H -1.505 -0.950 1.205
H -1.757 -3.407 1.484
H 0.999 -3.953 -1.641
H 1.174 -1.599 -2.007